# Computed conformers of CN(C)/C(=C\c1ccc(Cl)cc1)C1CC1 (isolated molecules, atoms numbered as in the SMILES, hydrogens last, machine-learned potential, ±0.4 kJ/mol)

| conformer | shape | ΔE (kJ/mol) |
| --- | --- | --- |
| 1 | C1-N2-C4-C5 57°; C4-C5-C6-C7 20°; N2-C4-C13-C14 -160° | 0.0 |
| 2 | C1-N2-C4-C5 65°; C4-C5-C6-C7 17°; N2-C4-C13-C14 74° | 3.5 |
| 3 | C1-N2-C4-C5 18°; C4-C5-C6-C7 41°; N2-C4-C13-C14 53° | 6.4 |